Reaction energies (calculated, gas phase, 298.15 K, ±3 kJ/mol):

reaction: ΔH (kJ/mol) | ΔG (kJ/mol)
O=S(=O)(O)O + OCC1CC1 -> O=S(=O)(O)OCC1CC1 + O: -23 | -19
CC(C)COS(=O)(=O)O -> O=S(=O)(O)OCC1CC1 + [H][H]: 160 | 126
O=S(=O)(O)OCC1CC1Cl + Cl -> O=S(=O)(O)OCC1CC1 + ClCl: 113 | 109
O=S(=O)(O)OC(Cl)C1CC1 + Cl -> O=S(=O)(O)OCC1CC1 + ClCl: 120 | 116
O=S(=O)(O)OCC(O)CO -> O=S(=O)(O)OCC1CO1 + O: 83 | 44
CC1CO1 + COS(=O)(=O)O -> O=S(=O)(O)OCC1CO1 + C: -31 | -16
O=S(=O)(O)OC(Cl)C1CO1 + Cl -> O=S(=O)(O)OCC1CO1 + ClCl: 113 | 111
O=S(=O)(O)OCC1(Cl)CO1 + Cl -> O=S(=O)(O)OCC1CO1 + ClCl: 117 | 116
CCCl + COS(=O)(=O)O -> O=S(=O)(O)OCCCl + C: -14 | -4
CCOS(=O)(=O)O + CCl -> O=S(=O)(O)OCCCl + C: -8 | -1
O=S(=O)(O)OC(Cl)CCl + Cl -> O=S(=O)(O)OCCCl + ClCl: 116 | 113
O=S(=O)(O)OCC(Cl)Cl + Cl -> O=S(=O)(O)OCCCl + ClCl: 107 | 104
O=S(=O)(O)OC(Cl)CO + Cl -> O=S(=O)(O)OCCO + ClCl: 113 | 111
O=S(=O)(O)O + OCCO -> O=S(=O)(O)OCCO + O: -35 | -24
O=S(=O)(O)OCC(O)Cl + Cl -> O=S(=O)(O)OCCO + ClCl: 118 | 117
O=CCOS(=O)(=O)O + [H][H] -> O=S(=O)(O)OCCO: -90 | -52
O=S(=O)(O)OC(O)Cl + Cl -> O=S(=O)(O)OCO + ClCl: 116 | 114
O=COS(=O)(=O)O + [H][H] -> O=S(=O)(O)OCO: -55 | -20
O=S(=O)(O)O + OCO -> O=S(=O)(O)OCO + O: -16 | -12
C#CC(Cl)OS(=O)(=O)OC + Cl -> C#CCOS(=O)(=O)OC + ClCl: 108 | 104
C=CCOS(=O)(=O)OC -> C#CCOS(=O)(=O)OC + [H][H]: 184 | 146
C#CCO + COS(=O)(=O)O -> C#CCOS(=O)(=O)OC + O: -13 | -6
C#CCOS(=O)(=O)OCCl + Cl -> C#CCOS(=O)(=O)OC + ClCl: 110 | 105
CO + COS(=O)(=O)O -> COS(=O)(=O)OC + O: -23 | -17
COS(=O)(=O)OCCl + Cl -> COS(=O)(=O)OC + ClCl: 115 | 113
COS(=O)(=O)OCCl + Br -> COS(=O)(=O)OCBr + Cl: -5 | -5
CO + O=S(=O)(O)OCBr -> COS(=O)(=O)OCBr + O: -34 | -27
COS(=O)(=O)O + OCBr -> COS(=O)(=O)OCBr + O: -2 | 5
O=S(=O)(OCCl)OCBr + Cl -> COS(=O)(=O)OCBr + ClCl: 97 | 95
CC#N + COS(=O)(=O)OC -> COS(=O)(=O)OCC#N + C: 15 | 20
COS(=O)(=O)O + N#CCO -> COS(=O)(=O)OCC#N + O: -9 | -2
CO + N#CCOS(=O)(=O)O -> COS(=O)(=O)OCC#N + O: -27 | -23
COS(=O)(=O)OCC(N)=O -> COS(=O)(=O)OCC#N + O: 96 | 49
COS(=O)(=O)O + OCCF -> COS(=O)(=O)OCCF + O: -16 | -9
CCF + COS(=O)(=O)OC -> COS(=O)(=O)OCCF + C: -16 | -7
O=S(=O)(OCCl)OCCF + Cl -> COS(=O)(=O)OCCF + ClCl: 110 | 107
COS(=O)(=O)OCC(F)Cl + Cl -> COS(=O)(=O)OCCF + ClCl: 121 | 119
COS(=O)(=O)OCC(N)Cl + Cl -> COS(=O)(=O)OCCN + ClCl: 142 | 137
CCN + COS(=O)(=O)OC -> COS(=O)(=O)OCCN + C: -26 | -18
NCCOS(=O)(=O)OCCl + Cl -> COS(=O)(=O)OCCN + ClCl: 112 | 107
CCOS(=O)(=O)OC + CN -> COS(=O)(=O)OCCN + C: -20 | -12
CO + O=S(=O)(O)OCCO -> COS(=O)(=O)OCCO + O: -9 | -10
COS(=O)(=O)OCC(O)Cl + Cl -> COS(=O)(=O)OCCO + ClCl: 132 | 126
COS(=O)(=O)O + OCCO -> COS(=O)(=O)OCCO + O: -20 | -14
CCOS(=O)(=O)OC + CO -> COS(=O)(=O)OCCO + C: -25 | -16